**Calculated electron affinities of radicals (isolated molecules, 298.15 K, from a machine-learned potential, ±0.6 kcal/mol)**

| radical | anion | electron affinity (kcal/mol) |
| --- | --- | --- |
| Cc1ccc(CC(=O)OC(=O)[CH]C(C)C)cc1 | Cc1ccc(CC(=O)OC(=O)[CH-]C(C)C)cc1 | 55.6 |
| Cc1ccc([CH]C(=O)OC(=O)CC(C)C)cc1 | Cc1ccc([CH-]C(=O)OC(=O)CC(C)C)cc1 | 60.1 |
| Cc1ccc([CH]C(=O)OC(=O)CC(F)F)cc1 | Cc1ccc([CH-]C(=O)OC(=O)CC(F)F)cc1 | 63.7 |
| [CH2]S(=O)(=O)CC(=O)OC(=O)CCF | [CH2-]S(=O)(=O)CC(=O)OC(=O)CCF | 68.5 |
| [CH2]S(=O)(=O)CC(=O)OC(=O)CCCl | [CH2-]S(=O)(=O)CC(=O)OC(=O)CCCl | 69.9 |
| CS(=O)(=O)CC(=O)OC(=O)[CH]CF | CS(=O)(=O)CC(=O)OC(=O)[CH-]CF | 71.2 |
| Cc1ccc(CC(=O)OC(=O)[CH]C(F)F)cc1 | Cc1ccc(CC(=O)OC(=O)[CH-]C(F)F)cc1 | 74.4 |
| CS(=O)(=O)CC(=O)OC(=O)[CH]CCl | CS(=O)(=O)CC(=O)OC(=O)[CH-]CCl | 74.7 |
| CS(=O)(=O)[CH]C(=O)OC(=O)CCF | CS(=O)(=O)[CH-]C(=O)OC(=O)CCF | 86.2 |
| CS(=O)(=O)[CH]C(=O)OC(=O)CCCl | CS(=O)(=O)[CH-]C(=O)OC(=O)CCCl | 89.3 |